## Bond dissociation enthalpy by substituent, calculated (isolated molecules, 298.15 K, machine-learned potential, ±0.5 kcal/mol)

| substituent | molecule | product | bond dissociation enthalpy (kcal/mol) |
| --- | --- | --- | --- |
| ethyl | CCCNC(=O)NCNC(C)=O | CCCN[C]=O + CC(=O)NC[NH] | 97.4 |
| aminomethyl | CC(=O)NCNC(=O)NCCN | CC(=O)NC[NH] + NCCN[C]=O | 97.4 |
| isopropyl | CC(=O)NCNC(=O)NCC(C)C | CC(=O)NC[NH] + CC(C)CN[C]=O | 97.4 |
| dimethylamino | CC(=O)NCNC(=O)NCN(C)C | CC(=O)NC[NH] + CN(C)CN[C]=O | 97.5 |
| vinyl | C=CCNC(=O)NCNC(C)=O | C=CCN[C]=O + CC(=O)NC[NH] | 97.5 |
| H | CNC(=O)NCNC(C)=O | CN[C]=O + CC(=O)NC[NH] | 97.6 |
| cyclopropyl | CC(=O)NCNC(=O)NCC1CC1 | CC(=O)NC[NH] + O=[C]NCC1CC1 | 97.6 |
| methyl | CCNC(=O)NCNC(C)=O | CCN[C]=O + CC(=O)NC[NH] | 97.7 |
| tert-butyl | CC(=O)NCNC(=O)NCC(C)(C)C | CC(=O)NC[NH] + CC(C)(C)CN[C]=O | 97.7 |
| phenyl | CC(=O)NCNC(=O)NCc1ccccc1 | CC(=O)NC[NH] + O=[C]NCc1ccccc1 | 97.9 |
| ethynyl | C#CCNC(=O)NCNC(C)=O | C#CCN[C]=O + CC(=O)NC[NH] | 97.9 |
| carboxy | CC(=O)NCNC(=O)NCC(=O)O | CC(=O)NC[NH] + O=[C]NCC(=O)O | 98.1 |
| amino | CC(=O)NCNC(=O)NCN | CC(=O)NC[NH] + NCN[C]=O | 98.1 |
| acetyl | CC(=O)CNC(=O)NCNC(C)=O | CC(=O)CN[C]=O + CC(=O)NC[NH] | 98.1 |
| methylthio | CSCNC(=O)NCNC(C)=O | CSCN[C]=O + CC(=O)NC[NH] | 98.2 |
| methoxycarbonyl | COC(=O)CNC(=O)NCNC(C)=O | COC(=O)CN[C]=O + CC(=O)NC[NH] | 98.2 |
| methoxy | COCNC(=O)NCNC(C)=O | COCN[C]=O + CC(=O)NC[NH] | 98.3 |
| benzyl | CC(=O)NCNC(=O)NCCc1ccccc1 | CC(=O)NC[NH] + O=[C]NCCc1ccccc1 | 98.3 |
| formyl | CC(=O)NCNC(=O)NCC=O | CC(=O)NC[NH] + O=[C]NCC=O | 98.4 |
| hydroxymethyl | CC(=O)NCNC(=O)NCCO | CC(=O)NC[NH] + O=[C]NCCO | 98.7 |
| mercapto | CC(=O)NCNC(=O)NCS | CC(=O)NC[NH] + O=[C]NCS | 98.9 |
| carbamoyl | CC(=O)NCNC(=O)NCC(N)=O | CC(=O)NC[NH] + NC(=O)CN[C]=O | 98.9 |
| acetoxy | CC(=O)NCNC(=O)NCOC(C)=O | CC(=O)NC[NH] + CC(=O)OCN[C]=O | 99.2 |
| trifluoromethyl | CC(=O)NCNC(=O)NCC(F)(F)F | CC(=O)NC[NH] + O=[C]NCC(F)(F)F | 99.2 |
| fluoro | CC(=O)NCNC(=O)NCF | CC(=O)NC[NH] + O=[C]NCF | 99.3 |
| acetamido | CC(=O)NCNC(=O)NCNC(C)=O | CC(=O)NC[NH] + CC(=O)NCN[C]=O | 99.4 |
| cyano | CC(=O)NCNC(=O)NCC#N | CC(=O)NC[NH] + N#CCN[C]=O | 99.5 |
| chloro | CC(=O)NCNC(=O)NCCl | CC(=O)NC[NH] + O=[C]NCCl | 99.8 |
| hydroxy | CC(=O)NCNC(=O)NCO | CC(=O)NC[NH] + O=[C]NCO | 100.0 |
| bromo | CC(=O)NCNC(=O)NCBr | CC(=O)NC[NH] + O=[C]NCBr | 100.1 |
| methylsulfonyl | CC(=O)NCNC(=O)NCS(C)(=O)=O | CC(=O)NC[NH] + CS(=O)(=O)CN[C]=O | 101.3 |
| nitro | CC(=O)NCNC(=O)NC[N+](=O)[O-] | CC(=O)NC[NH] + O=[C]NC[N+](=O)[O-] | 101.4 |